Reaction thermochemistry, computed (gas phase, 298.15 K, from a machine-learned potential, ±0.03 eV):

| reaction | type | heat of reaction (eV) | Gibbs energy of reaction (eV) |
| --- | --- | --- | --- |
| CS(=O)(=O)CC#CCC1CC1 + [H][H] (hydrogen) ⇌ CC(C)CC#CCS(C)(=O)=O | opening of the three-membered ring with hydrogen | -1.667 | -1.330 |
| CS(=O)(=O)CC#CCC1CC1 + ClCl (chlorine) ⇌ CS(=O)(=O)CC#CCC1CC1Cl + Cl (hydrogen chloride) | chlorination of a saturated carbon | -1.217 | -1.198 |
| CS(=O)(=O)CC#CCC1CC1 + C (methane) ⇌ CC#CCC1CC1 + CS(C)(=O)=O (dimethyl sulfone) | exchange of groups with methane | 0.072 | -0.057 |
| CS(=O)(=O)CC#CCC1CC1 + [H][H] (hydrogen) ⇌ CS(=O)(=O)CC=CCC1CC1 | hydrogenation of the C#C bond to C=C | -1.774 | -1.394 |
| CS(=O)(=O)CC#CCC1CC1 + ClCl (chlorine) ⇌ CS(=O)(=O)C(Cl)C#CCC1CC1 + Cl (hydrogen chloride) | chlorination of a saturated carbon | -1.003 | -0.975 |
| CS(=O)(=O)CC#CCC1CC1 + C (methane) ⇌ C#CCC1CC1 (propargylcyclopropane) + CCS(C)(=O)=O | exchange of groups with methane | 0.215 | 0.111 |
| CS(=O)(=O)CC#CCC1CC1 + [H][H] (hydrogen) ⇌ CCCCC#CCS(C)(=O)=O | opening of the three-membered ring with hydrogen | -1.580 | -1.257 |